## Computed geometry (isolated molecules, Å, at the energy minimum)

### COC(=O)[C@H]1CC[C@@H](CC(=O)O)C1=O, C9H12O5

26
COC(=O)[C@H]1CC[C@@H](CC(=O)O)C1=O
O 1.317 1.107 -0.199
C 1.337 1.612 0.894
H -1.362 0.171 2.447
H 1.315 0.454 -3.021
H 0.855 1.251 2.929
H -1.791 -2.264 1.252
O -1.876 1.385 0.011
C 0.061 -1.188 1.580
C 0.359 0.176 -3.457
H 1.030 -1.123 1.087
O -0.611 0.004 -2.418
H -2.289 -1.124 -0.838
H 0.474 -0.744 -4.025
C -0.293 -0.927 -1.520
H -0.262 2.289 2.063
C 0.329 1.374 1.983
C -0.908 -1.970 0.682
C -1.309 -0.964 -0.391
O 2.281 2.494 1.270
H -0.026 0.971 -4.084
H -0.453 -2.859 0.255
C -0.579 0.197 1.682
H 0.198 -1.656 2.553
C -1.323 0.375 0.358
H 2.862 2.614 0.508
O 0.663 -1.654 -1.603

Rotational constants (GHz): 0.919, 0.628, 0.506

### C#CC/C=C\OCC(=C)OC(F)(F)F, C9H9F3O2

23
C#CC/C=C\OCC(=C)OC(F)(F)F
O -0.854 -0.110 -2.906
H 0.417 2.161 2.548
C 1.635 0.293 2.606
C 0.869 0.637 -1.537
C 0.726 -0.540 3.398
C -0.894 -0.908 -0.609
C -1.915 -0.848 -3.293
F -3.021 -0.549 -2.615
F -2.128 -0.588 -4.570
C 0.803 1.546 0.612
C -0.371 -0.207 -1.604
H -1.786 -1.502 -0.711
H 0.636 1.644 -1.897
F -1.703 -2.155 -3.160
H 2.413 0.687 3.262
H 0.250 2.352 0.143
C -0.045 -1.213 4.035
C 0.905 1.420 1.932
H -0.397 -0.880 0.348
H 2.129 -0.324 1.856
O 1.422 0.679 -0.244
H 1.628 0.214 -2.193
H -0.717 -1.808 4.601

Rotational constants (GHz): 1.399, 0.281, 0.252

### C=C(C)/C=C\c1cccc(CC(=O)O)c1, C13H14O2

29
C=C(C)/C=C\c1cccc(CC(=O)O)c1
C -1.308 -1.707 -1.797
C 0.057 -1.021 0.056
H 0.619 2.009 -0.968
H 0.191 3.193 0.275
H 0.184 -0.854 1.118
H 1.696 3.673 2.005
C 0.965 -1.003 -2.168
C -0.246 -1.463 -2.664
C 2.424 -0.297 -0.272
O -4.021 -0.879 1.818
C 2.689 0.801 0.456
C -1.160 -1.496 -0.430
C 1.124 -0.756 -0.801
H -3.109 -2.299 -0.008
H -0.267 1.503 0.457
C 0.518 2.169 0.105
C -2.865 -0.576 1.192
C -2.294 -1.794 0.508
H 3.709 0.901 0.812
O -2.382 0.524 1.221
H 3.225 2.655 2.222
H -1.975 -2.468 1.306
H -0.365 -1.638 -3.724
H -2.249 -2.073 -2.185
C 2.274 2.803 1.727
H 1.792 -0.818 -2.841
H -4.312 -0.069 2.255
H 3.261 -0.955 -0.482
C 1.826 1.934 0.806

Rotational constants (GHz): 0.765, 0.441, 0.309

### CCO[C@H]1CCC[C@]2(OC(F)(F)F)CCC[C@@]12/N=N/c1cn[nH]c1, C15H21F3N4O2

45
CCO[C@H]1CCC[C@]2(OC(F)(F)F)CCC[C@@]12/N=N/c1cn[nH]c1
C 0.677 -2.304 0.990
H 0.389 0.846 -2.253
H -1.275 -2.675 -3.039
F 3.479 0.220 2.849
H -0.534 0.192 2.338
C -0.020 1.243 -0.189
H 0.366 5.185 1.914
C -4.013 -1.017 -2.358
F 3.602 -1.566 1.648
H -1.019 1.589 -0.482
O 0.438 2.033 0.887
N -3.218 -2.566 -3.788
C 2.758 -0.751 2.300
H 1.487 -1.424 -1.570
N -4.277 -1.821 -3.404
C 2.237 0.566 -1.181
C 1.164 -0.957 0.471
H -0.040 3.726 2.831
C -0.174 -0.210 0.273
C 2.021 -0.895 -0.780
C -2.692 -1.248 -2.031
C -2.247 -2.223 -2.957
H -0.259 -2.064 2.953
H 1.097 2.338 -1.670
C 0.913 1.296 -1.406
H -1.977 -0.341 1.466
H 2.833 0.609 -2.093
H 1.601 3.957 2.225
C 0.174 3.413 0.719
F 2.246 -1.475 3.309
N -2.037 -0.596 -0.979
H 1.452 -2.878 1.488
N -0.843 -0.934 -0.851
H -1.355 -2.633 1.707
O 1.830 -0.197 1.530
H -4.743 -0.358 -1.925
C -0.906 -0.492 1.580
H 0.751 3.818 -0.118
H -5.141 -1.916 -3.902
H -0.889 3.557 0.490
C -0.524 -1.958 1.904
H 2.804 1.076 -0.401
H 0.346 -2.876 0.124
H 2.970 -1.402 -0.620
C 0.548 4.114 2.002

Rotational constants (GHz): 0.385, 0.155, 0.133

### CCO[C@H]1CCC[C@@]2(OC(F)(F)F)CCC[C@]12/N=N/c1cn[nH]c1, C15H21F3N4O2

45
CCO[C@H]1CCC[C@@]2(OC(F)(F)F)CCC[C@]12/N=N/c1cn[nH]c1
H 1.371 1.523 1.295
C -0.618 -1.774 -1.885
O 1.678 0.443 -2.320
N -4.340 0.250 2.363
H -4.484 1.504 3.956
C -0.696 -0.324 -2.401
H 1.306 -3.251 3.210
N -0.911 0.878 1.349
H 1.077 -0.310 2.417
C 0.987 -2.226 3.386
H -1.678 0.089 -2.172
C 1.166 -1.215 -0.136
C -2.597 1.526 3.003
N -0.772 0.173 0.330
C 1.386 -1.342 2.229
C 1.876 0.440 -3.637
O 0.758 -1.846 1.064
H 2.474 -1.347 2.086
C -3.323 0.013 1.549
H 2.258 -1.121 -0.132
H 0.097 2.581 -2.608
H -3.417 -0.699 0.749
H -1.023 2.163 -1.318
H 2.491 1.145 -0.016
C 0.975 2.611 -0.576
N -3.874 1.171 3.233
H -1.375 -1.915 -1.114
H -0.095 -2.217 3.507
H 1.443 -1.870 4.309
C -2.196 0.793 1.905
H -0.848 -2.465 -2.696
C 0.330 0.587 -1.744
H 0.732 -3.142 -0.909
C 0.582 0.219 -0.265
H -2.072 2.245 3.604
C 1.455 1.377 0.223
F 1.134 1.333 -4.303
H 0.469 3.327 0.069
F 1.630 -0.752 -4.203
H 1.505 -2.079 -2.072
H 1.821 3.120 -1.033
F 3.153 0.721 -3.863
C 0.744 -2.124 -1.295
H -0.589 -0.282 -3.483
C 0.011 2.073 -1.652

Rotational constants (GHz): 0.416, 0.155, 0.140

### C#CCOC(=O)[C@H](C)N, C6H9NO2

18
C#CCOC(=O)[C@H](C)N
H -0.117 2.734 0.224
H -0.771 2.713 -1.431
H 0.568 -2.925 -0.841
H 2.937 -0.849 0.869
C 0.604 0.329 0.203
C 0.128 -1.996 -0.488
N 2.186 -1.510 0.718
O 0.589 0.750 1.330
H -0.407 -2.199 0.440
H -4.073 1.382 0.850
O 0.030 0.964 -0.841
H 1.757 -0.788 -1.179
C 1.237 -0.980 -0.239
H 1.728 -1.613 1.616
H -0.584 -1.628 -1.223
C -2.014 1.855 0.032
C -3.110 1.603 0.461
C -0.689 2.159 -0.501

Rotational constants (GHz): 3.182, 0.941, 0.884